Bond strengths, calculated (isolated molecules, 298.15 K, ±0.02 eV)

**CCCCC1CC1**

bond: radicals formed, bond dissociation enthalpy (eV)
C-H: CCCCC1[CH]C1 + [H] (hydrogen atom), 4.712
C-H: CCCC[C]1CC1 + [H] (hydrogen atom), 4.600
C-H: [CH2]CCCC1CC1 + [H] (hydrogen atom), 4.396
C-H: CC[CH]CC1CC1 + [H] (hydrogen atom), 4.308
C-H: C[CH]CCC1CC1 + [H] (hydrogen atom), 4.277
C-C: [CH2]CCC + [CH]1CC1, 4.255
C-H: CCC[CH]C1CC1 + [H] (hydrogen atom), 4.213
C-C: [CH3] (methyl radical) + [CH2]CCC1CC1, 3.874
C-C: [CH2]C (ethyl radical) + [CH2]CC1CC1, 3.836
C-C: [CH2]CC + [CH2]C1CC1, 3.735

**CN(C)C1CCC(S(C)(=O)=O)CC1S(C)(=O)=O**

C-H: [CH2]S(=O)(=O)C1CCC(N(C)C)C(S(C)(=O)=O)C1 + [H] (hydrogen atom), 4.533
C-H: [CH2]S(=O)(=O)C1CC(S(C)(=O)=O)CCC1N(C)C + [H] (hydrogen atom), 4.468
C-H: CN(C)C1C[CH]C(S(C)(=O)=O)CC1S(C)(=O)=O + [H] (hydrogen atom), 4.348
C-H: CN(C)C1[CH]CC(S(C)(=O)=O)CC1S(C)(=O)=O + [H] (hydrogen atom), 4.300
C-H: CN(C)C1CCC(S(C)(=O)=O)[CH]C1S(C)(=O)=O + [H] (hydrogen atom), 4.243
C-H: CN(C)C1CCC(S(C)(=O)=O)C[C]1S(C)(=O)=O + [H] (hydrogen atom), 4.230
C-H: CN(C)C1CC[C](S(C)(=O)=O)CC1S(C)(=O)=O + [H] (hydrogen atom), 4.183
C-H: [CH2]N(C)C1CCC(S(C)(=O)=O)CC1S(C)(=O)=O + [H] (hydrogen atom), 4.088
C-H: CN(C)[C]1CCC(S(C)(=O)=O)CC1S(C)(=O)=O + [H] (hydrogen atom), 3.856
C-N: [CH3] (methyl radical) + C[N]C1CCC(S(C)(=O)=O)CC1S(C)(=O)=O, 3.291
C-N: C[N]C + CS(=O)(=O)C1[CH]CCC(S(C)(=O)=O)C1, 3.288
C-S: CN(C)C1[CH]CC(S(C)(=O)=O)CC1 + C[S](=O)=O, 3.104
C-S: CN(C)C1CC[CH]CC1S(C)(=O)=O + C[S](=O)=O, 3.098
C-S: CN(C)C1CCC([S](=O)=O)CC1S(C)(=O)=O + [CH3] (methyl radical), 3.095
C-S: CN(C)C1CCC(S(C)(=O)=O)CC1[S](=O)=O + [CH3] (methyl radical), 3.049

**CC(C)(C)N1CC(S)CC1=O**

C-H: [CH2]C(C)(C)N1CC(S)CC1=O + [H] (hydrogen atom), 4.461
C-H: CC(C)(C)N1CC(S)[CH]C1=O + [H] (hydrogen atom), 4.086
C-H: CC(C)(C)N1C[C](S)CC1=O + [H] (hydrogen atom), 4.029
C-N: C[C](C)C (tert-butyl radical) + O=C1CC(S)C[N]1, 3.988
C-H: CC(C)(C)N1[CH]C(S)CC1=O + [H] (hydrogen atom), 3.917
S-H: CC(C)(C)N1CC([S])CC1=O + [H] (hydrogen atom), 3.803
C-C: [CH3] (methyl radical) + C[C](C)N1CC(S)CC1=O, 3.620
C-S: CC(C)(C)N1C[CH]CC1=O + [SH] (sulfanyl radical), 3.154